Conformers, calculated (isolated molecules, atoms numbered as in the SMILES, hydrogens last, from a machine-learned potential, ±0.1 kcal/mol)

COc1ccc(C[P@H]OC(F)(F)F)cc1:

conformer	shape	energy above the lowest (kcal/mol)
1	C1-O2-C3-C4 179°; C5-C6-C7-P8 -97°; C6-C7-P8-O9 161°; C7-P8-O9-C10 111°; P8-O9-C10-F11 -56°	0.00
2	C1-O2-C3-C4 180°; C5-C6-C7-P8 -95°; C6-C7-P8-O9 167°; C7-P8-O9-C10 -78°; P8-O9-C10-F11 57°	0.22
3	C1-O2-C3-C4 -1°; C5-C6-C7-P8 -97°; C6-C7-P8-O9 169°; C7-P8-O9-C10 -78°; P8-O9-C10-F11 -63°	0.26
4	C1-O2-C3-C4 179°; C5-C6-C7-P8 -85°; C6-C7-P8-O9 -76°; C7-P8-O9-C10 133°; P8-O9-C10-F11 -178°	0.48
5	C1-O2-C3-C4 1°; C5-C6-C7-P8 -83°; C6-C7-P8-O9 -74°; C7-P8-O9-C10 133°; P8-O9-C10-F11 63°	0.62

COc1ccc(C[P@H]P(C)C)cc1:

conformer	shape	energy above the lowest (kcal/mol)
1	C1-O2-C3-C4 -180°; C5-C6-C7-P8 79°; C6-C7-P8-P9 49°; C7-P8-P9-C10 -87°	0.00
2	C1-O2-C3-C4 179°; C5-C6-C7-P8 -72°; C6-C7-P8-P9 -64°; C7-P8-P9-C10 100°	0.19
3	C1-O2-C3-C4 0°; C5-C6-C7-P8 -72°; C6-C7-P8-P9 -64°; C7-P8-P9-C10 -161°	0.30
4	C1-O2-C3-C4 179°; C5-C6-C7-P8 -54°; C6-C7-P8-P9 -75°; C7-P8-P9-C10 78°	1.52
5	C1-O2-C3-C4 180°; C5-C6-C7-P8 -94°; C6-C7-P8-P9 168°; C7-P8-P9-C10 -72°	1.93